Electron affinities of radicals, computed (gas phase, 298.15 K, ±0.5 kcal/mol)

radical: anion | electron affinity (kcal/mol)
N#C[C]1CCC(N)C(C2CC2)C1: N#C[C-]1CCC(N)C(C2CC2)C1 | 30.7
N#CC1CCC([NH])C(C2CC2)C1: N#CC1CCC([NH-])C(C2CC2)C1 | 30.7
CC(C)CC([O])CC(C)(C)C: CC(C)CC([O-])CC(C)(C)C | 50.5
[O]C(C=CC=O)C1CC1: O=CC=CC([O-])C1CC1 | 63.6
[NH]c1ccc(NC(=S)NCCl)cc1: [NH-]c1ccc(NC(=S)NCCl)cc1 | 54.9
Nc1ccc([N]C(=S)NCCl)cc1: Nc1ccc([N-]C(=S)NCCl)cc1 | 66.9
Nc1ccc(NC(=S)[N]CCl)cc1: Nc1ccc(NC(=S)[N-]CCl)cc1 | 77.5